## Heats of reaction, calculated (isolated molecules, 298.15 K, ±0.4 to 1 kcal/mol)

reaction: ΔH (kcal/mol) | Gibbs energy of reaction (kcal/mol)
C=CCC(Br)=NC + hydrogen, [H][H] -> CCCC(Br)=NC: -31.5 | -22.6
C=CCC(Br)=NC + water, O -> CN=C(Br)CC(C)O: -15.9 | -4.0
C=CCC(Br)=NC + 1,3-butadiene, C=CC=C -> CN=C(Br)CC1CC=CCC1: -41.3 | -26.1
C=CCC(Br)=NC + chlorine, ClCl -> C=CCC(Br)=NCCl + hydrogen chloride, Cl: -26.7 | -25.4
C=CCC(Br)=NC + hydrogen, [H][H] -> C=CCC(Br)NC: -21.5 | -11.9
C=CCC(Br)=NC + hydrogen chloride, Cl -> C=CCC(Cl)=NC + hydrogen bromide, Br: 1.7 | 1.7
C=CCC(Br)=NC + methane, C -> propene, C=CC + CN=C(C)Br: 1.3 | -0.7
C=CCC(Br)=NC + hydrogen bromide, Br -> CN=C(Br)CC(C)Br: -19.8 | -8.7
C=CCC(N)[SiH3] + methane, C -> propene, C=CC + CC(N)[SiH3]: 3.3 | 1.3
C=CCC(N)[SiH3] + hydrogen bromide, Br -> CC(Br)CC(N)[SiH3]: -19.3 | -8.6
C=CCC(N)[SiH3] + methane, C -> 1-butene, C=CCC + NC[SiH3]: 5.1 | 2.8
C=CCC(N)[SiH3] + chlorine, ClCl -> C=CCC(N)([SiH3])Cl + hydrogen chloride, Cl: -36.4 | -35.6
C=CCC(N)[SiH3] + hydrogen chloride, Cl -> NC([SiH3])CCCCl: -14.2 | -3.4
C=CCC(N)[SiH3] + water, O -> CC(O)CC(N)[SiH3]: -12.5 | -0.8
C=CCC(N)[SiH3] + hydrogen, [H][H] -> CCCC(N)[SiH3]: -29.0 | -20.5
C=CCC(N)[SiH3] + hydrogen chloride, Cl -> CC(Cl)CC(N)[SiH3]: -17.4 | -6.8
CN(C)c1[nH]nnc1Cl + chlorine, ClCl -> CN(CCl)c1[nH]nnc1Cl + hydrogen chloride, Cl: -34.9 | -34.1
CN(C)C1(Cl)CCC1 + hydrogen, [H][H] -> CCC(C)(Cl)N(C)C: -32.1 | -24.5
CN(C)C1(Cl)CCC1 + hydrogen, [H][H] -> CCCC(Cl)N(C)C: -30.8 | -24.0
CN(C)C1(Cl)CCC1 + chlorine, ClCl -> CN(CCl)C1(Cl)CCC1 + hydrogen chloride, Cl: -29.6 | -29.1
CN(C)C1(Cl)CCC1 + chlorine, ClCl -> CN(C)C1(Cl)CCC1Cl + hydrogen chloride, Cl: -29.4 | -28.8
CN(C)C1(Cl)CCC1 -> CN(C)C1=CCC1 + hydrogen chloride, Cl: 19.9 | 8.5
CN(C)C1(Cl)CCC1 + water, O -> CN(C)C1(O)CCC1 + hydrogen chloride, Cl: 6.4 | 7.0
COCC(Br)Oc1ccccc1 + chlorine, ClCl -> COC(Cl)C(Br)Oc1ccccc1 + hydrogen chloride, Cl: -31.4 | -30.5
COCC(Br)Oc1ccccc1 + ammonia, N -> COCC(N)Oc1ccccc1 + hydrogen bromide, Br: -0.1 | 0.7
COCC(Br)Oc1ccccc1 + chlorine, ClCl -> COCC(Br)Oc1ccccc1Cl + hydrogen chloride, Cl: -27.8 | -27.0
COCC(Br)Oc1ccccc1 + methane, C -> BrCOc1ccccc1 + CCOC: 5.8 | 3.6
COCC(Br)Oc1ccccc1 + chlorine, ClCl -> COCC(Br)Oc1cccc(Cl)c1 + hydrogen chloride, Cl: -29.0 | -28.4
COCC(Br)Oc1ccccc1 + nitric acid, O[N+](=O)[O-] -> COCC(Br)Oc1ccc([N+](=O)[O-])cc1 + water, O: -30.5 | -28.9
COCC(Br)Oc1ccccc1 + hydrogen chloride, Cl -> COCC(Cl)Oc1ccccc1 + hydrogen bromide, Br: 1.7 | 1.6
COCC(Br)Oc1ccccc1 + methane, C -> CC(Br)Oc1ccccc1 + dimethyl ether, COC: 3.6 | 2.2
C=Cc1ccc(O)s1 + bromine, BrBr -> Oc1ccc(C(Br)CBr)s1: -25.0 | -13.7
C=Cc1ccc(O)s1 + hydrogen bromide, Br -> Oc1ccc(CCBr)s1: -13.3 | -3.2
C=Cc1ccc(O)s1 + nitric acid, O[N+](=O)[O-] -> C=Cc1sc(O)cc1[N+](=O)[O-] + water, O: -27.8 | -26.5
C=Cc1ccc(O)s1 + methane, C -> ethylene, C=C + Cc1ccc(O)s1: 8.5 | 7.2
C=Cc1ccc(O)s1 + chlorine, ClCl -> C=Cc1cc(Cl)c(O)s1 + hydrogen chloride, Cl: -29.0 | -28.5
C=Cc1ccc(O)s1 + chlorine, ClCl -> C=Cc1sc(O)cc1Cl + hydrogen chloride, Cl: -28.3 | -27.8
C=Cc1ccc(O)s1 + hydrogen chloride, Cl -> CC(Cl)c1ccc(O)s1: -12.6 | -2.0
C=Cc1ccc(O)s1 + hydrogen bromide, Br -> CC(Br)c1ccc(O)s1: -15.0 | -4.4
C=C(O)COC(F)(F)F + hydrogen chloride, Cl -> OC(CCl)COC(F)(F)F: -11.9 | -0.7
C=C(O)COC(F)(F)F + methane, C -> vinyl alcohol, C=CO + CCOC(F)(F)F: 3.9 | 1.8
C=C(O)COC(F)(F)F + water, O -> CC(O)(O)COC(F)(F)F: -18.5 | -7.0
C=C(O)COC(F)(F)F + water, O -> OCC(O)COC(F)(F)F: -6.9 | 4.3
C=C(O)COC(F)(F)F + hydrogen bromide, Br -> OC(CBr)COC(F)(F)F: -13.8 | -2.6
C=C(O)COC(F)(F)F + hydrogen bromide, Br -> CC(O)(Br)COC(F)(F)F: -18.7 | -7.3
C=C(O)COC(F)(F)F + 1,3-butadiene, C=CC=C -> OC1(COC(F)(F)F)CC=CCC1: -40.8 | -25.3
C=C(O)COC(F)(F)F + methane, C -> C=C(C)O + COC(F)(F)F: 1.7 | -0.6
c1ccc(Cc2ncccc2C2CC2)cc1 + chlorine, ClCl -> ClC1CC1c1cccnc1Cc1ccccc1 + hydrogen chloride, Cl: -28.9 | -28.2
c1ccc(Cc2ncccc2C2CC2)cc1 + nitric acid, O[N+](=O)[O-] -> O=[N+]([O-])c1cnc(Cc2ccccc2)c(C2CC2)c1 + water, O: -29.4 | -27.8
c1ccc(Cc2ncccc2C2CC2)cc1 + hydrogen, [H][H] -> CC(C)c1cccnc1Cc1ccccc1: -36.5 | -28.5
c1ccc(Cc2ncccc2C2CC2)cc1 + hydrogen, [H][H] -> CCCc1cccnc1Cc1ccccc1: -35.7 | -28.0
c1ccc(Cc2ncccc2C2CC2)cc1 + chlorine, ClCl -> Clc1ccc(C2CC2)c(Cc2ccccc2)n1 + hydrogen chloride, Cl: -31.1 | -30.5
c1ccc(Cc2ncccc2C2CC2)cc1 + chlorine, ClCl -> ClC1(c2cccnc2Cc2ccccc2)CC1 + hydrogen chloride, Cl: -28.7 | -27.6
c1ccc(Cc2ncccc2C2CC2)cc1 + methane, C -> toluene, Cc1ccccc1 + Cc1ncccc1C1CC1: 3.4 | -0.2
c1ccc(Cc2ncccc2C2CC2)cc1 + nitric acid, O[N+](=O)[O-] -> O=[N+]([O-])c1ccc(Cc2ncccc2C2CC2)cc1 + water, O: -31.2 | -29.5
C=CCC1OC1C1CC1 + hydrogen, [H][H] -> CCCC1OC1C1CC1: -30.1 | -21.6
C=CCC1OC1C1CC1 + chlorine, ClCl -> C=CCC1OC1C1(Cl)CC1 + hydrogen chloride, Cl: -29.7 | -28.6
C=CCC1OC1C1CC1 + hydrogen chloride, Cl -> ClCCCC1OC1C1CC1: -15.2 | -4.0
C=CCC1OC1C1CC1 + hydrogen bromide, Br -> BrCCCC1OC1C1CC1: -17.5 | -6.5
C=CCC1OC1C1CC1 + hydrogen bromide, Br -> CC(Br)CC1OC1C1CC1: -20.2 | -9.1
C=CCC1OC1C1CC1 + methane, C -> propene, C=CC + CC1OC1C1CC1: 2.1 | 0.4
C=CCC1OC1C1CC1 + hydrogen, [H][H] -> C=CCC1OC1CCC: -35.6 | -28.1
C=CCC1OC1C1CC1 + hydrogen chloride, Cl -> CC(Cl)CC1OC1C1CC1: -18.3 | -7.4
COC(=O)N1CCN(C(F)(F)F)CC1 + chlorine, ClCl -> COC(=O)N1CCN(C(F)(F)F)C(Cl)C1 + hydrogen chloride, Cl: -25.8 | -25.1
COC(=O)N1CCN(C(F)(F)F)CC1 + water, O -> methanol, CO + O=C(O)N1CCN(C(F)(F)F)CC1: 4.2 | 2.9
COC(=O)N1CCN(C(F)(F)F)CC1 + chlorine, ClCl -> COC(=O)N1CCN(C(F)(F)F)CC1Cl + hydrogen chloride, Cl: -31.1 | -30.5
O=C1CCC(S)CC1C1CC1 + chlorine, ClCl -> O=C1C(Cl)CC(S)CC1C1CC1 + hydrogen chloride, Cl: -28.4 | -27.8
O=C1CCC(S)CC1C1CC1 + hydrogen, [H][H] -> OC1CCC(S)CC1C1CC1: -16.9 | -7.6
O=C1CCC(S)CC1C1CC1 + methanol, CO -> COC1(O)CCC(S)CC1C1CC1: -11.6 | 2.5
O=C1CCC(S)CC1C1CC1 + hydrogen, [H][H] -> CCCC1CC(S)CCC1=O: -35.7 | -27.8
O=C1CCC(S)CC1C1CC1 + methylamine, CN -> CN=C1CCC(S)CC1C1CC1 + water, O: -0.1 | 1.1
O=C1CCC(S)CC1C1CC1 + chlorine, ClCl -> O=C1CCC(S)C(Cl)C1C1CC1 + hydrogen chloride, Cl: -30.2 | -29.2
O=C1CCC(S)CC1C1CC1 + hydrogen cyanide, C#N -> N#CC1(O)CCC(S)CC1C1CC1: -13.0 | -1.2
O=C1CCC(S)CC1C1CC1 + hydrogen, [H][H] -> CC(C)C1CC(S)CCC1=O: -36.8 | -28.5